Calculated enthalpies of isomers (isolated molecules, 298.15 K, ±0.2 kcal/mol)

C7H9NO3

isomer	ΔH relative to the lowest isomer listed (kcal/mol)
CC(=O)O[C@H](CC#N)[C@@H]1CO1	0.0
CC(=O)O[C@H](CC#N)[C@H]1CO1	0.3

C9H11BrO

isomer	ΔH relative to the lowest isomer listed (kcal/mol)
CC(=O)C[C@@H]1C=C[C@H](Br)C=C1	0.0
CC(=O)C[C@@H]1C=C[C@@H](Br)C=C1	0.5

C7H13BrOSi

isomer	ΔH relative to the lowest isomer listed (kcal/mol)
C[Si](C)(C)CC(=O)/C=C/Br	0.0
C[Si](C)(C)CC(=O)/C=C\Br	3.0